Conformers, computed (gas phase, atoms numbered as in the SMILES, hydrogens last, ±0.1 kcal/mol)

C[S@@](=O)C(O)(O)COC(F)(F)F

| conformer | shape | energy above the lowest (kcal/mol) |
| --- | --- | --- |
| 1 | C1-S2-C4-O5 -72°; S2-C4-O5-H16 -30°; S2-C4-O6-H17 63°; S2-C4-C7-O8 48°; C4-C7-O8-C9 -175°; hydrogen bond O5-H···O3 1.87 Å | 0.00 |
| 2 | C1-S2-C4-O5 -20°; S2-C4-O5-H16 -91°; S2-C4-O6-H17 25°; S2-C4-C7-O8 -60°; C4-C7-O8-C9 -179°; hydrogen bond O6-H···O3 1.81 Å | 0.54 |
| 3 | C1-S2-C4-O5 -23°; S2-C4-O5-H16 -89°; S2-C4-O6-H17 27°; S2-C4-C7-O8 -61°; C4-C7-O8-C9 -174°; hydrogen bond O6-H···O3 1.84 Å | 0.55 |
| 4 | C1-S2-C4-O5 -74°; S2-C4-O5-H16 -30°; S2-C4-O6-H17 167°; S2-C4-C7-O8 -173°; C4-C7-O8-C9 -172°; hydrogen bond O5-H···O3 1.96 Å | 1.78 |
| 5 | C1-S2-C4-O5 44°; S2-C4-O5-H16 160°; S2-C4-O6-H17 -24°; S2-C4-C7-O8 -69°; C4-C7-O8-C9 180°; hydrogen bond O6-H···O3 1.88 Å | 2.05 |

CC(=O)[C@@](N)(O)CC(N)=O

| conformer | shape | energy above the lowest (kcal/mol) |
| --- | --- | --- |
| 1 | C1-C2-C4-N5 68°; C2-C4-N5-H14 68°; C2-C4-O6-H16 -13°; C2-C4-C7-C8 -52°; C4-C7-C8-N9 -68°; hydrogen bond O6-H···O3 1.93 Å; hydrogen bond N9-H···O6 2.18 Å | 0.00 |
| 2 | C1-C2-C4-N5 61°; C2-C4-N5-H14 78°; C2-C4-O6-H16 -3°; C2-C4-C7-C8 179°; C4-C7-C8-N9 68°; hydrogen bond O6-H···O3 1.90 Å; hydrogen bond N9-H···O6 2.11 Å | 0.85 |
| 3 | C1-C2-C4-N5 -63°; C2-C4-N5-H14 -179°; C2-C4-O6-H16 170°; C2-C4-C7-C8 -178°; C4-C7-C8-N9 -157°; hydrogen bond O6-H···O10 1.95 Å | 1.28 |
| 4 | C1-C2-C4-N5 -145°; C2-C4-N5-H14 84°; C2-C4-O6-H16 157°; C2-C4-C7-C8 -178°; C4-C7-C8-N9 -128°; hydrogen bond O6-H···O10 1.85 Å | 1.44 |
| 5 | C1-C2-C4-N5 -88°; C2-C4-N5-H14 -43°; C2-C4-O6-H16 77°; C2-C4-C7-C8 -60°; C4-C7-C8-N9 145°; hydrogen bond O6-H···O10 1.89 Å | 1.89 |

CO[C@@]1(O)Cc2c(OC(F)(F)F)cnc(C)c2[C@H]1CCO

| conformer | shape | energy above the lowest (kcal/mol) |
| --- | --- | --- |
| 1 | C1-O2-C3-O4 -62°; O2-C3-O4-H25 -67°; C6-C7-O8-C9 93°; C7-O8-C9-F10 61°; C17-C18-C19-C20 -157° | 0.00 |
| 2 | C1-O2-C3-O4 -53°; O2-C3-O4-H25 -64°; C6-C7-O8-C9 -179°; C7-O8-C9-F10 60°; C17-C18-C19-C20 -159°; hydrogen bond O4-H···O21 1.82 Å | 1.09 |
| 3 | C1-O2-C3-O4 50°; O2-C3-O4-H25 69°; C6-C7-O8-C9 180°; C7-O8-C9-F10 61°; C17-C18-C19-C20 59°; hydrogen bond O21-H···O2 1.88 Å | 1.14 |
| 4 | C1-O2-C3-O4 -63°; O2-C3-O4-H25 -66°; C6-C7-O8-C9 -179°; C7-O8-C9-F10 180°; C17-C18-C19-C20 -159° | 1.41 |
| 5 | C1-O2-C3-O4 -165°; O2-C3-O4-H25 -59°; C6-C7-O8-C9 -178°; C7-O8-C9-F10 60°; C17-C18-C19-C20 -174°; hydrogen bond O4-H···O21 1.86 Å; hydrogen bond O21-H···O2 2.08 Å | 1.89 |

FCCC(=S)[C@@H]1CO1

| conformer | shape | energy above the lowest (kcal/mol) |
| --- | --- | --- |
| 1 | F1-C2-C3-C4 67°; C2-C3-C4-S5 64°; C3-C4-C6-C7 43° | 0.00 |
| 2 | F1-C2-C3-C4 65°; C2-C3-C4-S5 -102°; C3-C4-C6-C7 57° | 1.29 |
| 3 | F1-C2-C3-C4 -53°; C2-C3-C4-S5 120°; C3-C4-C6-C7 66° | 2.22 |
| 4 | F1-C2-C3-C4 -175°; C2-C3-C4-S5 100°; C3-C4-C6-C7 71° | 3.10 |
| 5 | F1-C2-C3-C4 -60°; C2-C3-C4-S5 -85°; C3-C4-C6-C7 118° | 3.84 |

O/N=C\OB(O)N1CC[C@@H]2CSCO[C@@H]2CC1

| conformer | shape | energy above the lowest (kcal/mol) |
| --- | --- | --- |
| 1 | H18-O1-N2-C3 -180°; N2-C3-O4-B5 -179°; C3-O4-B5-O6 0°; O4-B5-O6-H20 178°; O4-B5-N7-C8 -4° | 0.00 |
| 2 | H18-O1-N2-C3 180°; N2-C3-O4-B5 -179°; C3-O4-B5-O6 0°; O4-B5-O6-H20 180°; O4-B5-N7-C8 177° | 0.06 |
| 3 | H18-O1-N2-C3 -1°; N2-C3-O4-B5 178°; C3-O4-B5-O6 -2°; O4-B5-O6-H20 176°; O4-B5-N7-C8 -7° | 1.48 |
| 4 | H18-O1-N2-C3 0°; N2-C3-O4-B5 -177°; C3-O4-B5-O6 1°; O4-B5-O6-H20 178°; O4-B5-N7-C8 -3° | 1.50 |
| 5 | H18-O1-N2-C3 0°; N2-C3-O4-B5 -176°; C3-O4-B5-O6 2°; O4-B5-O6-H20 178°; O4-B5-N7-C8 -4° | 3.65 |

C=C(C#N)CO/C=C\[Si](C)(C)C

| conformer | shape | energy above the lowest (kcal/mol) |
| --- | --- | --- |
| 1 | C1-C2-C5-O6 1°; C2-C5-O6-C7 82°; C5-O6-C7-C8 -170°; C7-C8-Si9-C10 -61° | 0.00 |
| 2 | C1-C2-C5-O6 0°; C2-C5-O6-C7 177°; C5-O6-C7-C8 166°; C7-C8-Si9-C10 -57° | 0.81 |
| 3 | C1-C2-C5-O6 120°; C2-C5-O6-C7 -74°; C5-O6-C7-C8 165°; C7-C8-Si9-C10 176° | 1.26 |